Bond dissociation enthalpies of N#CCBr (computed, isolated molecules, 298.15 K, ±0.4 kcal/mol)

bond	radicals formed	bond dissociation enthalpy (kcal/mol)
C-Br	[CH2]C#N + bromine atom ([Br])	58.0
C-H	N#C[CH]Br + hydrogen atom ([H])	91.7
C-C	[C]#N + [CH2]Br	114.4